Calculated positions (nm), displacements from the relaxed shape (nm), forces (kJ/mol/nm, ±9) and work on the way back, half of force times distance (kJ/mol), distorted molecules. Atoms in the order of the SMILES, hydrogens last

C#C[C@H]1C=CCC[C@H]1Cc1ccccc1

atom  x (nm)   y (nm)   z (nm)   dx (nm)  dy (nm)  dz (nm)  Fx (kJ/mol/nm)  Fy (kJ/mol/nm)  Fz (kJ/mol/nm)  work (kJ/mol)
C1    -0.2688  0.1574   -0.1011  -0.0080  -0.0034  0.0023   5175            -3260           -403            15.6
C2    -0.1624  0.0948   -0.1130  0.0006   0.0040   0.0002   -1827           963             -172            -1.4
C3    -0.0409  0.0083   -0.1323  0.0022   0.0011   -0.0051  -482            1011            2029            5.1
C4    -0.0005  -0.0009  -0.2738  0.0032   0.0008   -0.0009  -320            -210            72              0.6
C5    0.1060   0.0606   -0.3219  0.0039   -0.0009  0.0018   -268            147             -26             0.6
C6    0.1965   0.1487   -0.2405  0.0041   -0.0019  0.0029   -3139           910             -2259           10.6
C7    0.1401   0.1868   -0.1135  0.0072   0.0031   -0.0065  -3316           -389            3291            23.2
C8    0.0772   0.0576   -0.0409  0.0026   -0.0012  0.0015   291             1076            -1316           1.3
C9    0.0342   0.0890   0.1027   -0.0024  0.0071   -0.0014  1399            -3109           252             12.9
C10   -0.0074  -0.0449  0.1714   0.0052   -0.0017  -0.0004  -2232           2883            -1521           7.9
C11   -0.1491  -0.0646  0.1945   -0.0010  -0.0011  -0.0027  -14             1477            -124            0.6
C12   -0.2000  -0.1730  0.2536   -0.0073  0.0084   -0.0026  2511            -3973           1161            27.4
C13   -0.1079  -0.2823  0.2911   -0.0059  -0.0014  0.0004   2366            3935            -2408           10.2
C14   0.0290   -0.2660  0.2612   -0.0046  -0.0042  -0.0049  1245            1089            86              5.4
C15   0.0833   -0.1390  0.1956   0.0056   0.0048   -0.0116  -2863           -4700           2886            36.0
H16   -0.3464  0.2194   -0.1033  0.0008   -0.0025  -0.0080  -2641           1942            91              3.8
H17   -0.0741  -0.0875  -0.0944  -0.0047  0.0054   -0.0025  109             -507            -2              1.6
H18   -0.0639  -0.0628  -0.3345  0.0030   -0.0008  0.0023   -90             -56             -418            0.6
H19   0.1224   0.0493   -0.4269  -0.0028  0.0005   0.0018   479             17              -461            1.1
H20   0.2122   0.2359   -0.2978  -0.0003  -0.0062  0.0018   430             1069            -836            4.1
H21   0.2836   0.1011   -0.2356  -0.0057  -0.0001  -0.0047  3705            -1776           637             12.0
H22   0.0512   0.2615   -0.1134  -0.0021  0.0037   0.0047   1366            -1020           -637            4.8
H23   0.2092   0.2307   -0.0448  0.0002   0.0033   -0.0027  731             235             296             -0.1
H24   0.1538   -0.0232  -0.0445  0.0032   -0.0031  0.0011   -415            440             236             1.2
H25   0.1217   0.1179   0.1602   -0.0033  -0.0015  0.0039   64              674             -114            0.8
H26   -0.0439  0.1584   0.1062   -0.0042  -0.0013  -0.0032  -966            1130            105             -1.1
H27   -0.2281  0.0101   0.1756   -0.0090  -0.0033  0.0060   1094            160             -383            6.3
H28   -0.3001  -0.1958  0.2748   -0.0019  -0.0004  -0.0004  -1338           439             28              -1.2
H29   -0.1310  -0.3726  0.3301   0.0055   -0.0001  -0.0065  -1346           -2359           1353            8.0
H30   0.1102   -0.3406  0.2993   0.0052   -0.0022  0.0063   -1738           1146            -887            8.6
H31   0.1859   -0.1374  0.1916   0.0025   -0.0081  0.0027   2033            615             -557            0.7

Sum of the work: 207.5 kJ/mol. Energy above the relaxed shape: 212.5 kJ/mol

CC(=O)Nc1ccc(C(F)F)[nH]1

atom  x (nm)   y (nm)   z (nm)   dx (nm)  dy (nm)  dz (nm)  Fx (kJ/mol/nm)  Fy (kJ/mol/nm)  Fz (kJ/mol/nm)  work (kJ/mol)
C1    0.2612   -0.1415  -0.2227  -0.0121  -0.0132  -0.0119  5042            3797            14760           143.4
C2    0.1594   -0.0455  -0.1250  -0.0097  0.0013   0.0142   10647           12349           -14214          144.5
O3    0.1378   0.0881   -0.1390  -0.0142  0.0162   0.0240   2507            -3741           -1153           61.9
N4    0.0943   -0.0993  -0.0528  -0.0009  0.0152   -0.0060  -12758          -16052          16855           166.8
C5    -0.0200  -0.0617  0.0432   -0.0127  -0.0017  0.0125   8085            6718            -11076          126.3
C6    -0.0832  -0.1218  0.1266   0.0034   -0.0002  0.0019   -6169           -3349           8385            2.2
C7    -0.1734  -0.0129  0.1885   0.0027   0.0092   0.0158   -1895           752             -956            6.7
C8    -0.1584  0.1115   0.1070   -0.0107  0.0173   0.0010   6712            -15466          847             169.3
C9    -0.2068  0.2328   0.1197   -0.0003  0.0032   0.0008   -5172           -2511           3679            1.8
F10   -0.2415  0.2597   0.0083   0.0046   -0.0168  0.0115   -2930           4995            -9639           104.1
F11   -0.3219  0.2184   0.1927   -0.0060  -0.0054  -0.0056  -752            718             1383            3.6
N12   -0.0516  0.0628   0.0054   -0.0082  -0.0077  -0.0145  -4033           5549            3141            27.6
H13   0.2445   -0.1249  -0.3080  -0.0049  0.0044   0.0089   -2223           1404            -11701          43.5
H14   0.3876   -0.0812  -0.1929  0.0180   -0.0019  0.0061   -3505           -1066           -1209           34.2
H15   0.2963   -0.2252  -0.1702  0.0162   0.0055   0.0045   -708            -1791           -129            11.0
H16   0.1034   -0.2107  -0.0212  -0.0106  0.0013   0.0118   413             3317            -1858           11.0
H17   -0.0675  -0.2250  0.1544   0.0137   -0.0003  -0.0006  -380            168             301             2.7
H18   -0.2697  -0.0368  0.2633   -0.0173  -0.0028  0.0159   2986            790             -1999           42.8
H19   -0.1482  0.2909   0.1631   -0.0094  -0.0134  0.0028   4545            5969            3680            56.2
H20   0.0056   0.1362   -0.0509  0.0060   0.0039   -0.0035  -410            -2550           904             7.8

Sum of the work: 1167.3 kJ/mol. Energy above the relaxed shape: 1126.6 kJ/mol

CO/C=C\C(=O)OCC(C)(C)C

atom  x (nm)   y (nm)   z (nm)   dx (nm)  dy (nm)  dz (nm)  Fx (kJ/mol/nm)  Fy (kJ/mol/nm)  Fz (kJ/mol/nm)  work (kJ/mol)
C1    0.3607   0.1034   0.0010   -0.0003  -0.0045  -0.0077  -793            2153            5487            25.9
O2    0.2190   0.1201   0.0436   -0.0037  0.0048   0.0025   1531            -2792           -2577           12.8
C3    0.1930   0.2111   0.1264   0.0019   -0.0070  0.0051   -4933           5561            2448            17.9
C4    0.0511   0.2697   0.1631   -0.0168  0.0226   -0.0028  6939            -7752           -5814           137.7
C5    -0.0562  0.1823   0.1383   0.0016   0.0058   -0.0001  -1935           -338            -699            2.5
O6    -0.1657  0.2060   0.1818   -0.0011  -0.0056  -0.0014  -1892           457             1145            1.0
O7    -0.0397  0.0782   0.0565   0.0026   0.0086   -0.0027  -69             -1402           -117            6.0
C8    -0.1722  -0.0129  0.0288   -0.0099  -0.0098  -0.0010  1414            5903            2478            37.2
C9    -0.1220  -0.1130  -0.0599  0.0043   0.0059   0.0018   -344            -1207           -354            4.6
C10   -0.0648  -0.0643  -0.1899  0.0025   0.0016   0.0022   -1663           371             -887            2.8
C11   -0.0294  -0.2027  0.0044   -0.0041  0.0078   -0.0029  4785            -3099           2625            25.7
C12   -0.2390  -0.1935  -0.0858  0.0159   0.0023   0.0046   -4853           -1041           -449            40.8
H13   0.3731   0.0243   -0.0576  0.0001   0.0031   -0.0023  -226            -3433           -2149           2.9
H14   0.3916   0.1880   -0.0526  -0.0014  -0.0094  -0.0080  394             1383            -336            5.4
H15   0.4171   0.0869   0.1010   -0.0041  -0.0083  0.0021   -514            450             -1857           2.8
H16   0.2711   0.2809   0.1593   -0.0031  -0.0003  0.0082   231             -546            -34             0.4
H17   0.0660   0.3388   0.2265   0.0081   0.0055   -0.0034  -59             4703            4426            -5.2
H18   -0.2105  -0.0374  0.1356   -0.0043  0.0011   0.0124   395             191             -2165           14.2
H19   -0.2237  0.0738   -0.0256  0.0102   0.0097   -0.0078  -359            -1772           950             14.1
H20   -0.0506  -0.1545  -0.2481  -0.0075  -0.0060  0.0109   686             68              -328            4.6
H21   0.0178   0.0013   -0.1798  -0.0058  0.0102   -0.0068  1058            68              202             3.4
H22   -0.1394  -0.0053  -0.2468  -0.0009  -0.0045  -0.0035  77              -247            355             0.1
H23   0.0050   -0.2964  -0.0543  0.0068   -0.0009  0.0024   -815            1606            181             3.3
H24   -0.0608  -0.2585  0.1040   0.0047   -0.0097  0.0028   233             1709            -1626           10.0
H25   0.0697   -0.1455  0.0217   0.0029   0.0112   -0.0072  -1378           -979            213             8.2
H26   -0.3210  -0.1359  -0.1260  0.0080   -0.0040  0.0127   -199            839             -557            6.0
H27   -0.2334  -0.2696  -0.1578  0.0014   0.0103   -0.0011  918             -1128           -1039           4.6
H28   -0.3017  -0.2415  -0.0070  -0.0031  -0.0064  -0.0086  1371            278             477             5.1

Sum of the work: 394.7 kJ/mol. Energy above the relaxed shape: 423.0 kJ/mol

O[C@H](/C=C/[C@@H]1CO1)C(F)F

atom  x (nm)   y (nm)   z (nm)   dx (nm)  dy (nm)  dz (nm)  Fx (kJ/mol/nm)  Fy (kJ/mol/nm)  Fz (kJ/mol/nm)  work (kJ/mol)
O1    -0.0692  0.1551   0.1861   0.0099   -0.0025  0.0118   -8023           -2612           10458           -25.3
C2    -0.0035  0.1581   0.0888   -0.0116  -0.0062  0.0249   9248            2519            -16797          270.6
C3    -0.0038  0.0428   -0.0410  0.0033   -0.0088  -0.0071  -11321          2850            11687           72.7
C4    -0.0901  -0.0551  -0.0291  0.0152   -0.0171  -0.0013  -4229           318             895             35.4
C5    -0.1170  -0.1654  -0.1269  0.0005   -0.0149  -0.0039  -54             4825            3440            42.7
C6    -0.0085  -0.2517  -0.1076  0.0115   0.0086   0.0159   -12907          -4210           -13229          197.5
O7    -0.0166  -0.1487  -0.2165  0.0017   0.0109   0.0083   1687            -2262           -1403           16.7
C8    0.1409   0.1653   0.1213   -0.0098  -0.0080  0.0057   -1177           6539            -693            22.4
F9    0.1672   0.0666   0.1864   -0.0159  0.0090   0.0066   2808            -7684           4563            41.8
F10   0.2349   0.1828   0.0274   -0.0027  -0.0057  0.0146   -127            21              -1132           8.2
H11   -0.0631  0.0643   0.2300   -0.0006  -0.0097  0.0112   -224            1679            -569            11.3
H12   0.0072   0.2678   0.0213   0.0202   0.0085   0.0069   -1753           -2314           1638            21.9
H13   0.0650   0.0315   -0.0920  -0.0016  -0.0133  0.0210   11411           -701            -8806           96.9
H14   -0.1724  -0.0511  0.0453   0.0095   -0.0204  -0.0032  565             326             52              0.7
H15   -0.2222  -0.1728  -0.1517  -0.0043  0.0002   0.0055   160             -958            -319            1.3
H16   -0.0549  -0.3567  -0.1509  -0.0050  0.0020   0.0064   2102            1914            755             0.9
H17   0.0575   -0.2626  -0.0538  -0.0049  -0.0071  -0.0004  11280           -667            9656            27.2
H18   0.1438   0.2510   0.1905   -0.0204  -0.0043  0.0046   554             417             -195            7.0

Sum of the work: 849.9 kJ/mol. Energy above the relaxed shape: 783.4 kJ/mol